## Geometry of CN[C@](O)([C@@H]1CC[C@H]1C#N)n1ccnn1, C9H13N5O, computed (isolated molecules, Å, at the energy minimum)

Rotational constants (GHz): 1.048, 0.448, 0.376

28
CN[C@](O)([C@@H]1CC[C@H]1C#N)n1ccnn1 C9H13N5O
H -1.158 -0.321 -1.862
H 1.670 3.885 -1.805
H -0.693 -2.463 0.411
H -2.298 2.207 -0.019
H 2.310 -2.650 0.986
C 0.680 2.395 -0.495
C -0.534 0.182 -0.105
C 0.004 -2.233 2.370
O -1.404 -0.523 -0.948
C 0.594 -0.716 0.383
H 0.938 -1.631 -1.567
N 0.124 1.149 -2.239
C 1.129 2.968 -1.658
N -0.139 -2.284 3.518
C 1.480 -2.671 0.283
H -3.219 0.743 0.339
H 1.196 -0.174 1.112
H 0.724 2.674 0.541
C 1.485 -1.437 -0.647
C -2.461 1.426 0.722
H -2.820 1.896 1.634
N 0.054 1.274 -0.907
N 0.770 2.181 -2.705
C 0.193 -2.107 0.935
H 1.406 -3.656 -0.168
N -1.189 0.771 1.013
H -1.281 0.097 1.760
H 2.441 -0.980 -0.882